## Computed enthalpies of homolysis (gas phase, 298.15 K, some bonds left out, from a machine-learned potential, ±0.5 kcal/mol)

### C#CCC(=O)NO

bond: radicals formed; enthalpy of homolysis (kcal/mol)
C-H: [C]#CCC(=O)NO + hydrogen atom, [H]; 133.9
C-C: [C]#C + [CH2]C(=O)NO; 120.7
N-H: C#CCC(=O)[N]O + hydrogen atom, [H]; 88.2
C-H: C#C[CH]C(=O)NO + hydrogen atom, [H]; 86.7
O-H: C#CCC(=O)N[O] + hydrogen atom, [H]; 80.6
C-N: C#CC[C]=O + [NH]O; 80.4
N-O: C#CCC([NH])=O + hydroxyl radical, [OH]; 72.3

### OCC1CCCC(O)N1

O-H: [O]C1CCCC(CO)N1 + hydrogen atom, [H]; 107.2
O-H: [O]CC1CCCC(O)N1 + hydrogen atom, [H]; 105.6
C-H: OCC1CC[CH]C(O)N1 + hydrogen atom, [H]; 100.9
C-H: OCC1[CH]CCC(O)N1 + hydrogen atom, [H]; 100.6
C-H: OCC1C[CH]CC(O)N1 + hydrogen atom, [H]; 98.8
C-O: hydroxyl radical, [OH] + [CH2]C1CCCC(O)N1; 96.5
N-H: OCC1CCCC(O)[N]1 + hydrogen atom, [H]; 95.1
C-H: O[CH]C1CCCC(O)N1 + hydrogen atom, [H]; 94.1
C-H: OCC1CCC[C](O)N1 + hydrogen atom, [H]; 94.1
C-O: OCC1CCC[CH]N1 + hydroxyl radical, [OH]; 93.9
C-H: OC[C]1CCCC(O)N1 + hydrogen atom, [H]; 91.2
C-C: [CH2]O + OC1CCC[CH]N1; 81.7

### CCc1cccc(CCN(C)C)c1

C-H: CCc1cc[c]c(CCN(C)C)c1 + hydrogen atom, [H]; 112.8
C-H: CCc1[c]ccc(CCN(C)C)c1 + hydrogen atom, [H]; 112.7
C-H: CCc1[c]c(CCN(C)C)ccc1 + hydrogen atom, [H]; 112.4
C-H: CCc1c[c]cc(CCN(C)C)c1 + hydrogen atom, [H]; 112.3
C-C: CCc1c[c]ccc1 + [CH2]CN(C)C; 102.3
C-C: ethyl radical, [CH2]C + CN(C)CCc1c[c]ccc1; 102.0
C-H: [CH2]Cc1cccc(CCN(C)C)c1 + hydrogen atom, [H]; 101.7
C-H: [CH2]N(C)CCc1cccc(CC)c1 + hydrogen atom, [H]; 92.5
C-H: CCc1cccc(C[CH]N(C)C)c1 + hydrogen atom, [H]; 91.8
C-H: CCc1cccc([CH]CN(C)C)c1 + hydrogen atom, [H]; 87.9
C-H: C[CH]c1cccc(CCN(C)C)c1 + hydrogen atom, [H]; 87.4
C-N: [CH2]Cc1cccc(CC)c1 + C[N]C; 79.6
C-N: CCc1cccc(CC[N]C)c1 + methyl radical, [CH3]; 77.8
C-C: methyl radical, [CH3] + [CH2]c1cccc(CCN(C)C)c1; 77.5
C-C: [CH2]c1cccc(CC)c1 + [CH2]N(C)C; 69.0

### CC(C)[SiH2]OCc1cccs1

O-Si: CC(C)[SiH2] + [O]Cc1cccs1; 117.6
C-H: CC(C)[SiH2]OCc1cc[c]s1 + hydrogen atom, [H]; 117.6
C-H: CC(C)[SiH2]OCc1[c]ccs1 + hydrogen atom, [H]; 115.7
C-H: CC(C)[SiH2]OCc1c[c]cs1 + hydrogen atom, [H]; 115.6
C-C: [CH2]O[SiH2]C(C)C + [c]1cccs1; 105.8
C-H: [CH2]C(C)[SiH2]OCc1cccs1 + hydrogen atom, [H]; 98.2
Si-H: CC(C)[SiH]OCc1cccs1 + hydrogen atom, [H]; 94.3
C-H: C[C](C)[SiH2]OCc1cccs1 + hydrogen atom, [H]; 92.6
C-Si: isopropyl radical, C[CH]C + [SiH2]OCc1cccs1; 86.4
C-C: methyl radical, [CH3] + C[CH][SiH2]OCc1cccs1; 84.7
C-H: CC(C)[SiH2]O[CH]c1cccs1 + hydrogen atom, [H]; 83.6
C-O: CC(C)[SiH2][O] + [CH2]c1cccs1; 81.6

### COc1cccc(C(=O)CN(C)C)c1

C-H: COc1[c]ccc(C(=O)CN(C)C)c1 + hydrogen atom, [H]; 113.3
C-H: COc1c[c]cc(C(=O)CN(C)C)c1 + hydrogen atom, [H]; 112.7
C-H: COc1cc[c]c(C(=O)CN(C)C)c1 + hydrogen atom, [H]; 112.7
C-H: COc1[c]c(C(=O)CN(C)C)ccc1 + hydrogen atom, [H]; 111.0
C-O: methoxy radical, C[O] + CN(C)CC(=O)c1c[c]ccc1; 102.3
C-H: [CH2]Oc1cccc(C(=O)CN(C)C)c1 + hydrogen atom, [H]; 98.0
C-C: COc1c[c]ccc1 + CN(C)C[C]=O; 96.4
C-H: [CH2]N(C)CC(=O)c1cccc(OC)c1 + hydrogen atom, [H]; 94.1
C-N: C[N]CC(=O)c1cccc(OC)c1 + methyl radical, [CH3]; 78.8
C-H: COc1cccc(C(=O)[CH]N(C)C)c1 + hydrogen atom, [H]; 77.1
C-C: COc1cccc([C]=O)c1 + [CH2]N(C)C; 74.7
C-N: [CH2]C(=O)c1cccc(OC)c1 + C[N]C; 72.6
C-O: methyl radical, [CH3] + CN(C)CC(=O)c1cccc([O])c1; 66.1

### C=CC=C(O)CC=C

C-C: vinyl radical, [CH]=C + [CH]=C(O)CC=C; 118.2
C-H: [CH]=CC=C(O)CC=C + hydrogen atom, [H]; 111.6
C-H: [CH]=CCC(O)=CC=C + hydrogen atom, [H]; 111.2
C-O: C=CC=[C]CC=C + hydroxyl radical, [OH]; 110.5
C-H: C=[C]CC(O)=CC=C + hydrogen atom, [H]; 108.8
C-H: C=C[C]=C(O)CC=C + hydrogen atom, [H]; 105.6
C-H: C=[C]C=C(O)CC=C + hydrogen atom, [H]; 100.5
C-C: C=CC=[C]O + allyl radical, [CH2]C=C; 88.4
C-C: [CH2]C(O)=CC=C + vinyl radical, [CH]=C; 82.3
C-H: C=C[CH]C(O)=CC=C + hydrogen atom, [H]; 77.2
O-H: C=CC=C([O])CC=C + hydrogen atom, [H]; 75.8